**Computed proton affinities of O=C(O)CCS(=O)(=O)O (isolated molecules, 298.15 K, ±0.5 kcal/mol)**

ion formed,atom,proton affinity (kcal/mol)
O=S(=O)(O)CCC(O)=[OH+],O,195.0